**Calculated effects of one substituent (gas phase, 298.15 K, ±0.02 eV)**

Bond dissociation enthalpy

substituent	molecule	product	bond dissociation enthalpy (eV)
methoxy	COc1ccc(Br)s1	COc1[c]cc(Br)s1 + [H]	5.034
H	Brc1cccs1	Brc1c[c]cs1 + [H]	5.002
ethyl	CCc1ccc(Br)s1	CCc1[c]cc(Br)s1 + [H]	4.991
acetamido	CC(=O)Nc1ccc(Br)s1	CC(=O)Nc1[c]cc(Br)s1 + [H]	5.028
aminomethyl	NCc1ccc(Br)s1	NCc1[c]cc(Br)s1 + [H]	4.976
ethynyl	C#Cc1ccc(Br)s1	C#Cc1[c]cc(Br)s1 + [H]	5.047
tert-butyl	CC(C)(C)c1ccc(Br)s1	CC(C)(C)c1[c]cc(Br)s1 + [H]	4.966
cyano	N#Cc1ccc(Br)s1	N#Cc1[c]cc(Br)s1 + [H]	5.073
methoxycarbonyl	COC(=O)c1ccc(Br)s1	COC(=O)c1[c]cc(Br)s1 + [H]	5.061
acetyl	CC(=O)c1ccc(Br)s1	CC(=O)c1[c]cc(Br)s1 + [H]	4.989
hydroxy	Oc1ccc(Br)s1	Oc1[c]cc(Br)s1 + [H]	5.042
phenyl	Brc1ccc(-c2ccccc2)s1	Brc1c[c]c(-c2ccccc2)s1 + [H]	4.970
carbamoyl	NC(=O)c1ccc(Br)s1	NC(=O)c1[c]cc(Br)s1 + [H]	4.955
nitro	O=[N+]([O-])c1ccc(Br)s1	O=[N+]([O-])c1[c]cc(Br)s1 + [H]	5.132
benzyl	Brc1ccc(Cc2ccccc2)s1	Brc1c[c]c(Cc2ccccc2)s1 + [H]	4.993
mercapto	Sc1ccc(Br)s1	Sc1[c]cc(Br)s1 + [H]	5.033
methyl	Cc1ccc(Br)s1	Cc1[c]cc(Br)s1 + [H]	4.993
hydroxymethyl	OCc1ccc(Br)s1	OCc1[c]cc(Br)s1 + [H]	4.998
bromo	Brc1ccc(Br)s1	Brc1[c]cc(Br)s1 + [H]	5.060
dimethylamino	CN(C)c1ccc(Br)s1	CN(C)c1[c]cc(Br)s1 + [H]	5.007

substituent	molecule	product	bond dissociation enthalpy (eV)
carboxymethyl	COC(O)(CS)CC(=O)O	COC(O)([CH]S)CC(=O)O + [H]	4.017
hydroxymethyl	COC(O)(CO)CS	COC(O)([CH]S)CO + [H]	4.045
acetamido	COC(O)(CS)NC(C)=O	COC(O)([CH]S)NC(C)=O + [H]	4.203
trifluoromethoxy	COC(O)(CS)OC(F)(F)F	COC(O)([CH]S)OC(F)(F)F + [H]	4.201
H	COC(O)CS	COC(O)[CH]S + [H]	4.179
trifluoromethyl	COC(O)(CS)C(F)(F)F	COC(O)([CH]S)C(F)(F)F + [H]	4.128

Deprotonation enthalpy

substituent	molecule	product	deprotonation enthalpy (eV)
ethynyl	C#Cc1ccc2c(CC)c[nH]c2c1	C#Cc1ccc2c(CC)c[n-]c2c1	14.938
chloro	CCc1c[nH]c2cc(Cl)ccc12	CCc1c[n-]c2cc(Cl)ccc12	14.929
phenyl	CCc1c[nH]c2cc(-c3ccccc3)ccc12	CCc1c[n-]c2cc(-c3ccccc3)ccc12	15.010
methylthio	CCc1c[nH]c2cc(SC)ccc12	CCc1c[n-]c2cc(SC)ccc12	14.980
mercapto	CCc1c[nH]c2cc(S)ccc12	CCc1c[n-]c2cc(S)ccc12	14.954
dimethylamino	CCc1c[nH]c2cc(N(C)C)ccc12	CCc1c[n-]c2cc(N(C)C)ccc12	15.210
fluoro	CCc1c[nH]c2cc(F)ccc12	CCc1c[n-]c2cc(F)ccc12	15.027
formyl	CCc1c[nH]c2cc(C=O)ccc12	CCc1c[n-]c2cc(C=O)ccc12	14.702
cyclopropyl	CCc1c[nH]c2cc(C3CC3)ccc12	CCc1c[n-]c2cc(C3CC3)ccc12	15.181
trifluoromethyl	CCc1c[nH]c2cc(C(F)(F)F)ccc12	CCc1c[n-]c2cc(C(F)(F)F)ccc12	14.777
methyl	CCc1c[nH]c2cc(C)ccc12	CCc1c[n-]c2cc(C)ccc12	15.212
ethyl	CCc1ccc2c(CC)c[nH]c2c1	CCc1ccc2c(CC)c[n-]c2c1	15.191
bromo	CCc1c[nH]c2cc(Br)ccc12	CCc1c[n-]c2cc(Br)ccc12	14.898
hydroxy	CCc1c[nH]c2cc(O)ccc12	CCc1c[n-]c2cc(O)ccc12	15.169
nitro	CCc1c[nH]c2cc([N+](=O)[O-])ccc12	CCc1c[n-]c2cc([N+](=O)[O-])ccc12	14.542
cyano	CCc1c[nH]c2cc(C#N)ccc12	CCc1c[n-]c2cc(C#N)ccc12	14.615
vinyl	C=Cc1ccc2c(CC)c[nH]c2c1	C=Cc1ccc2c(CC)c[n-]c2c1	15.045
isopropyl	CCc1c[nH]c2cc(C(C)C)ccc12	CCc1c[n-]c2cc(C(C)C)ccc12	15.177
benzyl	CCc1c[nH]c2cc(Cc3ccccc3)ccc12	CCc1c[n-]c2cc(Cc3ccccc3)ccc12	15.080
amino	CCc1c[nH]c2cc(N)ccc12	CCc1c[n-]c2cc(N)ccc12	15.273